# Calculated conformers (gas phase, atoms numbered as in the SMILES, hydrogens last, machine-learned potential, ±0.4 kJ/mol)

## Nc1ccc(CC[C@@H](Cl)OC(F)(F)F)cc1

conformer  shape                                                                                         relative energy (kJ/mol)
1          H17-N1-C2-C3 26°; C4-C5-C6-C7 72°; C5-C6-C7-C8 57°; C6-C7-C8-Cl9 63°; C7-C8-O10-C11 145°      0.00
2          H17-N1-C2-C3 27°; C4-C5-C6-C7 114°; C5-C6-C7-C8 -64°; C6-C7-C8-Cl9 172°; C7-C8-O10-C11 151°   0.71
3          H17-N1-C2-C3 27°; C4-C5-C6-C7 -84°; C5-C6-C7-C8 -180°; C6-C7-C8-Cl9 176°; C7-C8-O10-C11 146°  4.42
4          H17-N1-C2-C3 -156°; C4-C5-C6-C7 -91°; C5-C6-C7-C8 177°; C6-C7-C8-Cl9 63°; C7-C8-O10-C11 144°  5.58

## Nc1ccc(CC[C@@H](O)Cl)cc1

conformer  shape                                                                                        relative energy (kJ/mol)
1          H13-N1-C2-C3 -157°; C4-C5-C6-C7 72°; C5-C6-C7-C8 60°; C6-C7-C8-O9 -69°; C7-C8-O9-H22 49°     0.00
2          H13-N1-C2-C3 156°; C4-C5-C6-C7 105°; C5-C6-C7-C8 -58°; C6-C7-C8-O9 177°; C7-C8-O9-H22 -177°  0.74
3          H13-N1-C2-C3 -157°; C4-C5-C6-C7 75°; C5-C6-C7-C8 60°; C6-C7-C8-O9 63°; C7-C8-O9-H22 -177°    1.86
4          H13-N1-C2-C3 156°; C4-C5-C6-C7 89°; C5-C6-C7-C8 179°; C6-C7-C8-O9 -56°; C7-C8-O9-H22 -178°   5.34
5          H13-N1-C2-C3 156°; C4-C5-C6-C7 94°; C5-C6-C7-C8 -178°; C6-C7-C8-O9 175°; C7-C8-O9-H22 179°   5.59

## O=C(O)[C@@H](Cl)CCOc1ccccc1

conformer  shape                                                                                      relative energy (kJ/mol)
1          O1-C2-O3-H15 2°; O1-C2-C4-Cl5 -103°; C2-C4-C6-C7 177°; C4-C6-C7-O8 -60°; C6-C7-O8-C9 178°  0.00
2          O1-C2-O3-H15 2°; O1-C2-C4-Cl5 -100°; C2-C4-C6-C7 64°; C4-C6-C7-O8 56°; C6-C7-O8-C9 -179°   0.26
3          O1-C2-O3-H15 -3°; O1-C2-C4-Cl5 107°; C2-C4-C6-C7 59°; C4-C6-C7-O8 59°; C6-C7-O8-C9 -179°   4.95
4          O1-C2-O3-H15 2°; O1-C2-C4-Cl5 -100°; C2-C4-C6-C7 65°; C4-C6-C7-O8 52°; C6-C7-O8-C9 75°     5.13
5          O1-C2-O3-H15 3°; O1-C2-C4-Cl5 158°; C2-C4-C6-C7 -60°; C4-C6-C7-O8 72°; C6-C7-O8-C9 -168°   5.59

## O=C(O)C[C@@H](Cl)CCC(F)(F)F

conformer  shape                                                                                       relative energy (kJ/mol)
1          O1-C2-O3-H13 -1°; O1-C2-C4-C5 -13°; C2-C4-C5-Cl6 167°; C4-C5-C7-C8 174°; C5-C7-C8-C9 -179°  0.00
2          O1-C2-O3-H13 0°; O1-C2-C4-C5 30°; C2-C4-C5-Cl6 69°; C4-C5-C7-C8 178°; C5-C7-C8-C9 -175°     1.85
3          O1-C2-O3-H13 -1°; O1-C2-C4-C5 -18°; C2-C4-C5-Cl6 172°; C4-C5-C7-C8 -57°; C5-C7-C8-C9 -177°  3.90
4          O1-C2-O3-H13 -1°; O1-C2-C4-C5 -9°; C2-C4-C5-Cl6 169°; C4-C5-C7-C8 -180°; C5-C7-C8-C9 -72°   4.00
5          O1-C2-O3-H13 0°; O1-C2-C4-C5 127°; C2-C4-C5-Cl6 176°; C4-C5-C7-C8 177°; C5-C7-C8-C9 -177°   4.99

## O=C(O)C[C@@H](Cl)CCO

conformer  shape                                                                                                                    relative energy (kJ/mol)
1          O1-C2-O3-H10 -1°; O1-C2-C4-C5 -15°; C2-C4-C5-Cl6 156°; C4-C5-C7-C8 63°; C5-C7-C8-O9 63°; hydrogen bond O9-H···O1 1.99 Å  0.00
2          O1-C2-O3-H10 0°; O1-C2-C4-C5 -5°; C2-C4-C5-Cl6 176°; C4-C5-C7-C8 -48°; C5-C7-C8-O9 73°                                   5.01
3          O1-C2-O3-H10 -1°; O1-C2-C4-C5 -13°; C2-C4-C5-Cl6 169°; C4-C5-C7-C8 179°; C5-C7-C8-O9 -59°                                5.37
4          O1-C2-O3-H10 1°; O1-C2-C4-C5 -132°; C2-C4-C5-Cl6 59°; C4-C5-C7-C8 176°; C5-C7-C8-O9 -61°                                 5.59
5          O1-C2-O3-H10 -1°; O1-C2-C4-C5 119°; C2-C4-C5-Cl6 176°; C4-C5-C7-C8 175°; C5-C7-C8-O9 -61°                                6.38

## O=C(O)C[C@@H](Cl)CCc1ccc(Cl)cc1

conformer  shape                                                                                       relative energy (kJ/mol)
1          O1-C2-O3-H16 -1°; O1-C2-C4-C5 -10°; C2-C4-C5-Cl6 169°; C4-C5-C7-C8 177°; C5-C7-C8-C9 -57°   0.00
2          O1-C2-O3-H16 1°; O1-C2-C4-C5 30°; C2-C4-C5-Cl6 68°; C4-C5-C7-C8 177°; C5-C7-C8-C9 -60°      1.36
3          O1-C2-O3-H16 -2°; O1-C2-C4-C5 -18°; C2-C4-C5-Cl6 173°; C4-C5-C7-C8 -55°; C5-C7-C8-C9 -176°  6.23
4          O1-C2-O3-H16 0°; O1-C2-C4-C5 108°; C2-C4-C5-Cl6 -178°; C4-C5-C7-C8 -55°; C5-C7-C8-C9 179°   6.24
5          O1-C2-O3-H16 0°; O1-C2-C4-C5 30°; C2-C4-C5-Cl6 71°; C4-C5-C7-C8 -57°; C5-C7-C8-C9 -179°     7.47